## Tautomers (computed, gas phase, 298.15 K, ±0.5 to 1 kcal/mol)

tautomer A: tautomer B; ΔH (A to B) (kcal/mol); ΔG (A to B) (kcal/mol); B at equilibrium (%)
CC(=O)OOC(=O)Cc1ccncc1: CC(=O)OOC(O)=Cc1ccncc1; 16.4; 16.8; <1
CC(=O)OOC(=O)Cc1ccncc1: C=C(O)OOC(=O)C=C1C=CNC=C1; 32.0; 33.3; <1
CC(=O)OOC(=O)Cc1ccncc1: CC(=O)OOC(=O)C=C1C=CNC=C1; 10.3; 10.4; <1
C=C(C)CNC(=O)C(N)c1cccs1: C=C(C)CNC(O)=C(N)c1cccs1; 18.9; 19.1; <1
C=C(C)CNC(=O)C(N)c1cccs1: C=C(C)CNC(O)C(=N)c1cccs1; 19.3; 19.6; <1
C=C(C)CNC(=O)C(N)c1cccs1: C=C(C)CN=C(O)C(N)c1cccs1; 15.8; 15.6; <1
CCNc1cccc(C(C)=O)c1: C=C(O)c1cccc(NCC)c1; 13.0; 13.3; <1
C=CC=CN(C)CC(C)=O: C=CC=CN(C)C=C(C)O; 6.4; 6.7; <1
C=CC=CN(C)CC(C)=O: C=CC=CN(C)CC(=C)O; 9.5; 10.4; <1
C=CCC1CCC=CC1OC(C)=O: C=CCC1CCC=CC1OC(=C)O; 26.7; 27.5; <1
NC(=O)CNC(=O)OCO: N=C(O)CN=C(O)OCO; 29.4; 30.5; <1
NC(=O)CNC(=O)OCO: NC(O)=CNC(=O)OCO; 20.5; 21.9; <1
NC(=O)CNC(=O)OCO: NC(=O)CN=C(O)OCO; 18.0; 18.6; <1
NC(=O)CNC(=O)OCO: N=C(O)CNC(=O)OCO; 13.7; 14.6; <1
CC(=O)NCNOC(C)=O: C=C(O)NCNOC(C)=O; 24.5; 24.5; <1
CC(=O)NCNOC(C)=O: C=C(O)NCNOC(=C)O; 50.9; 51.8; <1
CC(=O)NCNOC(C)=O: C=C(O)ONCNC(C)=O; 24.1; 24.0; <1
CC(=O)OCC(C)OC(=O)COc1ccccc1: C=C(O)OCC(C)OC(O)=COc1ccccc1; 53.0; 52.8; <1
CC(=O)OCC(C)OC(=O)COc1ccccc1: C=C(O)OCC(C)OC(=O)COc1ccccc1; 24.7; 25.2; <1
CC(=O)OCC(C)OC(=O)COc1ccccc1: CC(=O)OCC(C)OC(O)=COc1ccccc1; 26.6; 26.5; <1
NS(=O)(=O)C(=NOC(O)(B(O)O)c1ccn[nH]1)c1ccccn1: NS(=O)(=O)C(=NOC(O)(B(O)O)c1cc[nH]n1)c1ccccn1; 1.9; 2.7; 1
CCOC(=N)COC(C)=O: C=C(O)OCC(=N)OCC; 25.8; 26.4; <1
C=CCNC(=O)C(CNC(C)=O)OC(C)=O: C=CCN=C(O)C(CNC(C)=O)OC(=C)O; 34.4; 36.0; <1
C=CCNC(=O)C(CNC(C)=O)OC(C)=O: C=CCNC(=O)C(CN=C(C)O)OC(=C)O; 38.9; 40.6; <1
C=CCNC(=O)C(CNC(C)=O)OC(C)=O: C=CCNC(=O)C(CNC(C)=O)OC(=C)O; 25.1; 25.7; <1
C=CCNC(=O)C(CNC(C)=O)OC(C)=O: C=CCNC(O)=C(CNC(C)=O)OC(=C)O; 51.8; 52.2; <1
C=CCOC(=O)NCOC(C)=O: C=CCOC(O)=NCOC(=C)O; 47.0; 47.6; <1
C=CCOC(=O)NCOC(C)=O: C=CCOC(=O)NCOC(=C)O; 28.7; 29.2; <1
C=CCOC(=O)NCOC(C)=O: C=CCOC(O)=NCOC(C)=O; 21.3; 22.1; <1